Computed geometry and vibrations (gas phase, Å, at the energy minimum)

**C=C[C@@H](CC)N/C=C\P(C)C, C9H18NP**

29
C9H18NP
H 1.5148 -1.1343 2.3076
H 0.3593 -2.0738 -3.4119
H -0.7632 1.1693 -2.7219
C -1.2523 0.9383 1.8676
H -1.2278 -2.7916 -3.7084
C 2.6345 0.3544 3.3896
H 3.3514 -0.3271 3.8438
C 2.0894 -0.2292 2.0940
N 0.8138 0.0939 0.0607
H -3.0035 -0.0921 -3.3367
H 0.2702 1.8122 2.9976
H 0.3463 -0.7973 0.1660
P -1.3125 -1.1581 -1.9096
H 3.1455 1.3008 3.2079
H 1.8439 0.5329 4.1164
C -0.7046 -1.8590 -3.4970
C -0.5377 0.4662 -1.9272
C -3.0132 -0.7033 -2.4328
H -1.5455 0.3557 1.0045
C 0.0251 1.2099 2.1300
C 0.3220 0.8642 -0.9677
H -3.5900 -1.6082 -2.6231
H -3.5025 -0.1468 -1.6349
C 1.1951 0.7312 1.3069
H -0.8611 -1.1666 -4.3256
H 2.9114 -0.5189 1.4385
H 0.7300 1.8694 -0.9866
H -2.0392 1.3026 2.5121
H 1.8000 1.6054 1.0404

Harmonic vibrations (cm^-1): 29, 34, 56, 95, 97, 118, 174, 199, 212, 216, 222, 263, 274, 284, 324, 395, 418, 460, 560, 630, 664, 686, 699, 725, 735, 761, 784, 830, 888, 889, 922, 945, 950, 968, 978, 1025, 1029, 1066, 1099, 1121, 1154, 1208, 1270, 1290, 1313, 1320, 1326, 1331, 1355, 1378, 1399, 1420, 1454, 1465, 1468, 1474, 1477, 1482, 1497, 1509, 1518, 1667, 1690, 3007, 3023, 3025, 3033, 3040, 3083, 3111, 3111, 3113, 3125, 3127, 3128, 3136, 3146, 3158, 3158, 3239, 3530
Zero-point energy: 6.917 eV
Entropy at 298.15 K (vibrations below 60 cm^-1 counted as 60): 503.1 J/(mol K)
Rotational constants (GHz): 1.898, 0.407, 0.372

**C=C[C@@H](CC)N/C=C/[Si](C)(C)C, C10H21NSi**

33
C10H21NSi
H -0.3960 0.7457 4.0014
H 1.1551 1.3701 3.4601
C 0.5180 -0.9522 1.9600
C 0.2039 2.2360 -2.7436
H 0.2643 3.0001 -1.9673
H -0.0308 -0.8013 -3.8756
C 0.5853 -2.3957 1.5354
H 0.5131 -1.5833 4.0004
H -3.3612 0.7420 -1.6929
H -0.8966 -0.7953 -0.2912
H 1.3614 1.2655 -0.4512
H 1.3424 -3.9221 0.3058
H -1.4300 0.0361 -4.5559
C -1.0223 -0.4087 -3.6463
H -1.6585 -1.2532 -3.3754
H 1.9834 0.4804 1.5575
C 0.9901 -0.8028 3.4066
H -0.0395 -3.0707 2.1115
H -3.0615 1.9784 -2.9133
H 1.2133 1.8723 -2.9419
C 0.6778 0.5594 4.0104
H -0.5358 -0.6407 1.9155
N 1.2845 -0.0768 1.1018
H -0.1566 2.7186 -3.6536
C -2.6700 1.5295 -1.9987
C 1.3364 -2.8688 0.5450
C 0.7616 0.4526 -0.0556
H 1.0212 0.6150 5.0420
C -0.3486 0.0477 -0.7047
H -2.6717 2.2923 -1.2190
H 2.0641 -1.0063 3.4383
H 1.9508 -2.2065 -0.0485
Si -0.9478 0.8428 -2.2568

Harmonic vibrations (cm^-1): 25, 36, 74, 86, 96, 109, 147, 156, 175, 179, 187, 188, 203, 213, 231, 259, 285, 319, 331, 366, 392, 406, 570, 608, 648, 673, 676, 697, 697, 748, 754, 777, 805, 816, 857, 863, 881, 908, 945, 960, 986, 994, 1018, 1053, 1085, 1140, 1168, 1241, 1258, 1283, 1284, 1288, 1291, 1310, 1332, 1364, 1379, 1394, 1423, 1441, 1458, 1460, 1462, 1470, 1471, 1479, 1488, 1506, 1511, 1523, 1659, 1696, 2962, 3022, 3023, 3024, 3034, 3040, 3080, 3103, 3104, 3106, 3108, 3110, 3110, 3113, 3121, 3126, 3142, 3152, 3157, 3247, 3646
Zero-point energy: 7.860 eV
Entropy at 298.15 K (vibrations below 60 cm^-1 counted as 60): 552.3 J/(mol K)
Rotational constants (GHz): 1.254, 0.362, 0.324